# Computed conformers (gas phase, atoms numbered as in the SMILES, hydrogens last, ±0.1 kcal/mol)

## C=C[C@@H](S/C=C\CCO)[C@H]1CO1

conformer: shape | relative energy (kcal/mol)
1: C1-C2-C3-S4 -121°; C2-C3-S4-C5 -160°; C3-S4-C5-C6 160°; C5-C6-C7-C8 101°; C6-C7-C8-O9 -64° | 0.00
2: C1-C2-C3-S4 118°; C2-C3-S4-C5 -61°; C3-S4-C5-C6 168°; C5-C6-C7-C8 84°; C6-C7-C8-O9 60° | 1.24
3: C1-C2-C3-S4 -116°; C2-C3-S4-C5 57°; C3-S4-C5-C6 177°; C5-C6-C7-C8 126°; C6-C7-C8-O9 64° | 1.38
4: C1-C2-C3-S4 8°; C2-C3-S4-C5 66°; C3-S4-C5-C6 169°; C5-C6-C7-C8 122°; C6-C7-C8-O9 61° | 1.75
5: C1-C2-C3-S4 -1°; C2-C3-S4-C5 -75°; C3-S4-C5-C6 -171°; C5-C6-C7-C8 -101°; C6-C7-C8-O9 -178° | 1.96

## CP(C)c1cc(C(C)(C)C)c2c(C(F)(F)F)ccnc2c1

1: C1-P2-C4-C5 170°; C5-C6-C7-C8 67°; C11-C12-C13-F14 -122° | 0.00
2: C1-P2-C4-C5 71°; C5-C6-C7-C8 19°; C11-C12-C13-F14 92° | 0.20
3: C1-P2-C4-C5 168°; C5-C6-C7-C8 -20°; C11-C12-C13-F14 31° | 0.43
4: C1-P2-C4-C5 133°; C5-C6-C7-C8 167°; C11-C12-C13-F14 -2° | 0.73
5: C1-P2-C4-C5 49°; C5-C6-C7-C8 -20°; C11-C12-C13-F14 32° | 0.77

## C[P@@](CCO)[C@@H]1[C@@H](C#N)[C@H]1NS(=O)(=O)c1cc(S(N)(=O)=O)ccn1

1: C1-P2-C3-C4 155°; P2-C3-C4-O5 44°; C3-C4-O5-H32 62°; C1-P2-C6-C7 165°; C7-C10-N11-S12 140°; hydrogen bond N19-H···N9 2.15 Å | 0.00
2: C1-P2-C3-C4 -87°; P2-C3-C4-O5 -65°; C3-C4-O5-H32 56°; C1-P2-C6-C7 165°; C7-C10-N11-S12 143° | 2.12
3: C1-P2-C3-C4 -84°; P2-C3-C4-O5 -65°; C3-C4-O5-H32 54°; C1-P2-C6-C7 160°; C7-C10-N11-S12 143° | 2.78
4: C1-P2-C3-C4 -171°; P2-C3-C4-O5 70°; C3-C4-O5-H32 -64°; C1-P2-C6-C7 32°; C7-C10-N11-S12 139° | 3.72
5: C1-P2-C3-C4 57°; P2-C3-C4-O5 -176°; C3-C4-O5-H32 -177°; C1-P2-C6-C7 171°; C7-C10-N11-S12 -98° | 4.44

## C[P@@](CCO)[C@@H]1[C@H](C#N)[C@@H]1NS(=O)(=O)c1cc(S(N)(=O)=O)ccn1

1: C1-P2-C3-C4 176°; P2-C3-C4-O5 62°; C3-C4-O5-H32 -90°; C1-P2-C6-C7 169°; C7-C10-N11-S12 96°; hydrogen bond O5-H···N9 2.24 Å | 0.00
2: C1-P2-C3-C4 -167°; P2-C3-C4-O5 -65°; C3-C4-O5-H32 103°; C1-P2-C6-C7 161°; C7-C10-N11-S12 97° | 0.15
3: C1-P2-C3-C4 -108°; P2-C3-C4-O5 66°; C3-C4-O5-H32 -44°; C1-P2-C6-C7 -173°; C7-C10-N11-S12 -146°; hydrogen bond O5-H···O20 2.11 Å; hydrogen bond N19-H···O5 2.02 Å | 0.23
4: C1-P2-C3-C4 -80°; P2-C3-C4-O5 180°; C3-C4-O5-H32 177°; C1-P2-C6-C7 173°; C7-C10-N11-S12 98° | 1.53
5: C1-P2-C3-C4 53°; P2-C3-C4-O5 -179°; C3-C4-O5-H32 179°; C1-P2-C6-C7 176°; C7-C10-N11-S12 97° | 2.27